Calculated weakest bonds of unstable molecules (isolated molecules, 298.15 K, ±2 kJ/mol)

molecule: weakest bond | bond dissociation enthalpy (kJ/mol)
- O=C(CCO)CC(=O)OO: O-O | 194
- C#CCCN[N+](=O)[O-]: N-N | 214
- NC(=O)C1CCCC1O[N+](=O)[O-]: N-O | 176
- O=C(O)N[N+](=O)[O-]: N-N | 206
- COOC(=O)CC(=O)O: O-O | 161
- COCC(O)CO[N+](=O)[O-]: N-O | 170
- CC(C)c1cccnc1N[N+](=O)[O-]: N-N | 152
- O=C(O)CCOO: O-O | 187
- CCC1CN([N+](=O)[O-])CCO1: N-N | 200